Computed reaction enthalpies from bond strengths (isolated molecules, 298.15 K, bond dissociation enthalpies in kJ/mol, ±2 kJ/mol)

trifluoromethoxycyclobutane (FC(F)(F)OC1CCC1) + hydrogen ([H][H]) → hydroxycyclobutane (OC1CCC1) + fluoroform (FC(F)F)
Broken: O-C in trifluoromethoxycyclobutane (FC(F)(F)OC1CCC1) 434.3, H-H in hydrogen ([H][H]) 435.4
Formed: O-H in hydroxycyclobutane (OC1CCC1) 434.1, C-H in fluoroform (FC(F)F) 446.1
ΔH = 869.7 - 880.2 = -10.5 kJ/mol